# Reaction enthalpies from bond strengths, computed (isolated molecules, 298.15 K, bond dissociation enthalpies in kJ/mol, ±2 kJ/mol)

Oc1cnc(Cl)nc1 + methane (C) -> Cc1ncc(O)cn1 + hydrogen chloride (Cl)
Broken: C-Cl in Oc1cnc(Cl)nc1 392.7, C-H in methane (C) 438.0
Formed: C-C in Cc1ncc(O)cn1 432.4, Cl-H in hydrogen chloride (Cl) 431.1
ΔH = 830.7 - 863.5 = -32.8 kJ/mol